**Calculated bond dissociation enthalpy by substituent (isolated molecules, 298.15 K, ±2 kJ/mol)**

substituent  molecule                    product                             bond dissociation enthalpy (kJ/mol)
tert-butyl   C=CC(OC(=O)CP(C)C)C(C)(C)C  C=[C]C(OC(=O)CP(C)C)C(C)(C)C + [H]  454
H            C=CCOC(=O)CP(C)C            C=[C]COC(=O)CP(C)C + [H]            458
mercapto     C=CC(S)OC(=O)CP(C)C         C=[C]C(S)OC(=O)CP(C)C + [H]         459
phenyl       C=CC(OC(=O)CP(C)C)c1ccccc1  C=[C]C(OC(=O)CP(C)C)c1ccccc1 + [H]  460
methylthio   C=CC(OC(=O)CP(C)C)SC        C=[C]C(OC(=O)CP(C)C)SC + [H]        461
cyanomethyl  C=CC(CC#N)OC(=O)CP(C)C      C=[C]C(CC#N)OC(=O)CP(C)C + [H]      461
carboxy      C=CC(OC(=O)CP(C)C)C(=O)O    C=[C]C(OC(=O)CP(C)C)C(=O)O + [H]    463